Heats of reaction (calculated, isolated molecules, 298.15 K, ±0.02 eV)

| reaction | type | reaction enthalpy (eV) | ΔG (eV) | log10 K |
| --- | --- | --- | --- | --- |
| O=C(CCl)CB(O)O + [H][H] ⇌ OB(O)CC(O)CCl | hydrogenation of the C=O bond | -0.750 | -0.347 | 5.9 |
| O=C(CCl)CB(O)O + NO ⇌ ON=C(CCl)CB(O)O + O | oxime formation | -0.508 | -0.423 | 7.2 |
| O=C(CCl)CB(O)O + ClCl ⇌ O=C(CCl)C(Cl)B(O)O + Cl | chlorination of a saturated carbon | -1.015 | -0.985 | 16.7 |
| O=C(CCl)CB(O)O + C ⇌ CCCl + O=CCB(O)O | exchange of groups with methane | 0.259 | 0.165 | -2.8 |
| O=C(CCl)CB(O)O + O ⇌ OB(O)CC(O)(O)CCl | hydration of the carbonyl group | -0.317 | 0.213 | -3.6 |
| O=C(CCl)CB(O)O + O ⇌ O=C(CO)CB(O)O + Cl | exchange of chlorine for hydroxyl | 0.040 | 0.084 | -1.4 |
| O=C(CCl)CB(O)O + CN ⇌ CN=C(CCl)CB(O)O + O | imine formation with methylamine | -0.036 | 0.021 | -0.3 |
| O=C(CCl)CB(O)O + C ⇌ CCB(O)O + O=CCCl | exchange of groups with methane | 0.661 | 0.532 | -9.0 |
| OCC(O)CC(F)(F)F ⇌ C=C(O)CC(F)(F)F + O | loss of water | 0.281 | -0.208 | 3.5 |
| OCC(O)CC(F)(F)F ⇌ OCC=CC(F)(F)F + O | loss of water | 0.628 | 0.113 | -1.9 |
| OCC(O)CC(F)(F)F + C ⇌ CC(O)CC(F)(F)F + CO | exchange of groups with methane | 0.274 | 0.183 | -3.1 |
| OCC(O)CC(F)(F)F + C ⇌ CCC(O)CO + FC(F)F | exchange of groups with methane | 0.392 | 0.307 | -5.2 |
| OCC(O)CC(F)(F)F ⇌ O=C(CO)CC(F)(F)F + [H][H] | loss of hydrogen from the alcohol | 0.769 | 0.384 | -6.5 |
| OCC(O)CC(F)(F)F + ClCl ⇌ OCC(O)C(Cl)C(F)(F)F + Cl | chlorination of a saturated carbon | -1.006 | -0.951 | 16.1 |
| OCC(O)CC(F)(F)F ⇌ O=CC(O)CC(F)(F)F + [H][H] | loss of hydrogen from the alcohol | 0.864 | 0.488 | -8.3 |
| OCC(O)CC(F)(F)F + ClCl ⇌ OC(Cl)C(O)CC(F)(F)F + Cl | chlorination of a saturated carbon | -1.449 | -1.403 | 23.7 |